Bond dissociation enthalpies (calculated, gas phase, 298.15 K, ±1.9 kJ/mol):

CSC1CCC(SC)C1

| bond | radicals formed | bond dissociation enthalpy (kJ/mol) |
| --- | --- | --- |
| C-S | C[S] + CSC1C[CH]CC1 | 293.7 |
| C-S | [CH3] + CSC1CCC([S])C1 | 309.7 |
| C-H | CS[C]1CCC(SC)C1 + [H] | 378.3 |
| C-H | [CH2]SC1CCC(SC)C1 + [H] | 390.2 |
| C-H | CSC1[CH]C(SC)CC1 + [H] | 396.8 |
| C-H | CSC1[CH]CC(SC)C1 + [H] | 403.4 |

FC1CCCNCC1

| bond | radicals formed | bond dissociation enthalpy (kJ/mol) |
| --- | --- | --- |
| C-H | FC1C[CH]NCCC1 + [H] | 374.3 |
| C-H | FC1CC[CH]NCC1 + [H] | 375.4 |
| N-H | FC1CCC[N]CC1 + [H] | 392.5 |
| C-H | FC1C[CH]CNCC1 + [H] | 403.8 |
| C-H | F[C]1CCCNCC1 + [H] | 406.8 |
| C-H | FC1[CH]CCNCC1 + [H] | 411.2 |
| C-H | FC1[CH]CNCCC1 + [H] | 411.8 |
| C-F | [F] + [CH]1CCCNCC1 | 473.0 |

C=CC(=C)C(C)=O

| bond | radicals formed | bond dissociation enthalpy (kJ/mol) |
| --- | --- | --- |
| C-C | C=CC(=C)[C]=O + [CH3] | 347.6 |
| C-C | C=[C]C=C + C[C]=O | 349.2 |
| C-H | [CH2]C(=O)C(=C)C=C + [H] | 404.6 |
| C-H | C=[C]C(=C)C(C)=O + [H] | 413.7 |
| C-H | [CH]=CC(=C)C(C)=O + [H] | 463.9 |
| C-C | [CH]=C + C=[C]C(C)=O | 464.2 |
| C-H | [CH]=C(C=C)C(C)=O + [H] | 465.6 |

N=COc1ccccc1

| bond | radicals formed | bond dissociation enthalpy (kJ/mol) |
| --- | --- | --- |
| C-O | [CH]=N + [O]c1ccccc1 | 310.4 |
| C-O | N=C[O] + [c]1ccccc1 | 385.8 |
| N-H | [N]=COc1ccccc1 + [H] | 409.8 |
| C-H | N=[C]Oc1ccccc1 + [H] | 418.1 |
| C-H | N=COc1c[c]ccc1 + [H] | 471.7 |
| C-H | N=COc1[c]cccc1 + [H] | 473.2 |
| C-H | N=COc1cc[c]cc1 + [H] | 474.0 |

O=Cc1c[nH]cn1

| bond | radicals formed | bond dissociation enthalpy (kJ/mol) |
| --- | --- | --- |
| C-H | O=[C]c1c[nH]cn1 + [H] | 386.5 |
| N-H | O=CC1=C[N]C=N1 + [H] | 412.9 |
| C-C | [CH]=O + [c]1c[nH]cn1 | 439.9 |
| C-H | O=Cc1c[nH][c]n1 + [H] | 490.4 |
| C-H | O=Cc1[c][nH]cn1 + [H] | 509.3 |

CN(C)C1C=CC=C1

| bond | radicals formed | bond dissociation enthalpy (kJ/mol) |
| --- | --- | --- |
| C-N | C[N]C + [CH]1C=CC=C1 | 246.6 |
| C-H | CN(C)[C]1C=CC=C1 + [H] | 274.1 |
| C-N | [CH3] + C[N]C1C=CC=C1 | 331.8 |
| C-H | [CH2]N(C)C1C=CC=C1 + [H] | 384.3 |
| C-H | CN(C)C1C=[C]C=C1 + [H] | 477.0 |
| C-H | CN(C)C1[C]=CC=C1 + [H] | 480.9 |

Clc1cocn1

| bond | radicals formed | bond dissociation enthalpy (kJ/mol) |
| --- | --- | --- |
| C-Cl | [Cl] + [c]1cocn1 | 418.6 |
| C-H | Clc1co[c]n1 + [H] | 500.2 |
| C-H | Clc1[c]ocn1 + [H] | 515.5 |